Computed acidities (isolated molecules, 298.15 K, ±3 kJ/mol)

CCc1ncc(S(N)(=O)=O)o1

| ion formed | atom | deprotonation enthalpy (kJ/mol) |
| --- | --- | --- |
| CCc1ncc(S([NH-])(=O)=O)o1 | N | 1408 |

CCc1ncn[nH]1

| ion formed | atom | deprotonation enthalpy (kJ/mol) |
| --- | --- | --- |
| CCc1ncn[n-]1 | N | 1444 |

CN(CCC(=O)O)N=O

| ion formed | atom | deprotonation enthalpy (kJ/mol) |
| --- | --- | --- |
| CN(CCC(=O)[O-])N=O | O | 1398 |
| CN(C[CH-]C(=O)O)N=O | C | 1471 |

O=P(O)(O)OCC=CCCc1ccccc1

| ion formed | atom | deprotonation enthalpy (kJ/mol) |
| --- | --- | --- |
| O=P([O-])(O)OCC=CCCc1ccccc1 | O | 1386 |

CS(=O)(=O)c1cccc(C=CCC2CC2)c1

| ion formed | atom | deprotonation enthalpy (kJ/mol) |
| --- | --- | --- |
| [CH2-]S(=O)(=O)c1cccc(C=CCC2CC2)c1 | C | 1520 |

C=CC(O)=CC(=O)Cc1ccc(C(F)(F)F)cc1

| ion formed | atom | deprotonation enthalpy (kJ/mol) |
| --- | --- | --- |
| C=CC(O)=CC(=O)[CH-]c1ccc(C(F)(F)F)cc1 | C | 1386 |
| C=CC([O-])=CC(=O)Cc1ccc(C(F)(F)F)cc1 | O | 1390 |

O=S(=O)(NC1CC1CNc1cnno1)c1ccncc1

| ion formed | atom | deprotonation enthalpy (kJ/mol) |
| --- | --- | --- |
| O=S(=O)([N-]C1CC1CNc1cnno1)c1ccncc1 | N | 1351 |
| O=S(=O)(NC1CC1C[N-]c1cnno1)c1ccncc1 | N | 1412 |